Computed geometry (gas phase, Å, at the energy minimum)

25
C11H11NO2
O -0.8396 2.0785 0.5624
C 2.3729 -1.3384 -1.2791
C 1.6483 -0.4400 -2.0635
C -1.5472 -0.0913 -0.0309
O -2.8294 -1.4548 1.4806
H -0.1789 0.6573 -2.2623
H -2.4727 1.1714 1.4507
H 2.0821 -0.0547 -2.9745
C -0.1793 -0.5420 -0.4864
N 4.7444 -2.0807 -2.0179
C -2.3663 -1.2937 0.3781
C 0.3791 -0.0491 -1.6639
H -2.5079 -2.0520 -0.4118
H 0.1331 -1.8278 1.2097
H -1.6150 3.3737 1.9830
C -0.6575 3.0652 1.5538
H -2.0560 0.3655 -0.8854
H -0.0138 2.6976 2.3578
H -0.1853 3.9189 1.0777
C -1.4682 0.9338 1.0861
H 2.3909 -2.5369 0.5015
H -0.8979 0.5274 1.9294
C 3.6849 -1.7490 -1.6884
C 1.8245 -1.8395 -0.0978
C 0.5548 -1.4394 0.2911

Structure: COC[C@H](C=O)c1ccc(C#N)cc1

27
C7H15NO3Si
C -1.7071 0.3772 1.4302
H 1.8635 -2.8659 1.1358
C -0.2359 0.7616 1.3633
H -2.1913 0.6233 3.4773
H 0.3046 2.3818 -1.2558
H 2.9861 -0.9095 -1.4146
O 0.6879 -1.4761 2.4720
H -3.5630 0.8624 2.3697
H 0.3015 -2.4683 -1.7257
H 0.1578 0.8269 2.3767
H -0.1600 1.5891 -2.7532
H -0.2015 -1.4199 -3.0541
H -1.2342 1.5048 -1.3621
O 1.6649 -2.1255 0.5534
C 0.9370 -1.2627 1.3056
C 2.4542 -0.0022 -1.6951
Si 0.6677 -0.0863 -1.1864
C -2.5030 1.0402 2.5187
H 2.9558 0.8461 -1.2281
H -2.2983 2.1108 2.5481
H 2.5306 0.1169 -2.7775
C -0.1870 1.4987 -1.6655
O -2.1903 -0.4008 0.6409
C -0.1952 -1.5304 -1.9679
H -0.1802 1.7582 0.9233
H -1.2257 -1.5824 -1.6178
N 0.5614 -0.1678 0.5888

Structure: CC(=O)CN(C(=O)O)[Si](C)(C)C

28
C9H14N3PS
H -1.0786 -4.3247 0.0659
N 0.8925 2.8749 -2.0541
P -0.2093 -2.4728 1.3600
H 2.1963 -2.5756 1.7010
N -1.0968 1.8357 -2.0971
H 1.6987 3.3669 -2.3898
H 1.8013 -2.8595 -0.0073
H -1.8351 -0.1421 1.7258
C -0.0623 -0.7591 0.6831
C -1.0297 1.4938 0.5605
H -0.2067 2.5881 -3.8793
C -1.3706 0.0181 0.7507
C -1.0608 -3.2444 -0.0760
C 1.4977 -3.0620 1.0213
H -1.8488 2.1261 0.9096
C 0.2881 1.8211 1.3527
N 1.1404 2.7034 0.4943
C -0.1787 2.4412 -2.8141
H -2.0920 -2.8980 -0.1281
H 1.5455 -4.1357 1.2008
C 0.6087 2.4810 -0.7799
C -0.5901 1.8630 -0.8178
H 0.3164 -0.7860 -0.3421
H -0.5600 -3.0192 -1.0189
H 2.1131 2.4392 0.5872
H 0.1100 2.3222 2.2989
S 1.0751 0.2123 1.7186
H -2.0644 -0.3080 -0.0260

Structure: CP(C)[C@H]1C[C@@H]2c3nc[nH]c3N[C@@H]2S1

43
C14H21FN2O4Si
H 3.3917 -1.6154 2.0064
H 2.7434 -0.8827 3.4691
C 3.1447 -0.6665 2.4802
C -0.2941 -2.4611 1.8239
C -3.6783 -0.5433 0.2514
H 1.8061 2.4626 2.0996
H 4.7097 0.4690 1.5404
H -1.8230 -1.9003 -5.9539
H -2.2233 -2.5586 0.9186
H -3.0365 -0.1702 -2.3439
C -2.0538 -2.4746 -3.0724
H -0.3831 3.6268 -1.1453
H 0.1180 2.9649 2.2256
H -1.2678 -0.1421 -2.1963
H 1.2190 3.8494 1.1726
C -2.3208 -0.1580 -0.3078
N -1.9645 -1.7338 -4.1021
O -4.6302 -0.8269 -0.4300
N 0.8436 -1.8466 2.0487
H -1.1882 2.1820 -1.7301
H -2.0499 -3.5567 -3.1009
O -1.8592 -2.5498 -5.2498
O -2.1587 -1.9672 -1.8396
H 4.0571 1.2075 3.0077
H 2.2733 2.5099 -1.4434
H -3.7586 -0.5070 1.3524
C 0.9600 2.8542 1.5401
C 4.3297 0.2635 2.5393
C 0.9734 -0.6428 1.5092
C -0.8352 2.6832 -0.8292
H -1.6955 2.9392 -0.2090
C -1.1849 -0.6836 0.5368
H 2.7654 1.0289 -0.6126
F -0.4057 -3.6728 2.3669
H 1.6202 0.9542 -1.9546
O 2.1395 -0.0006 1.7018
C -1.3395 -1.9619 1.0840
Si 0.5038 1.7548 0.1017
C -2.1885 -0.5423 -1.7700
H -2.3125 0.9319 -0.2666
C -0.0004 0.0383 0.7421
C 1.9278 1.5382 -1.0853
H 5.1259 -0.1939 3.1241

Structure: CCOc1nc(F)cc([C@H](C=O)CO/C=N/O)c1[Si](C)(C)C

43
C14H21FN2O4Si
C -2.8376 -3.4213 2.2402
C -1.1482 2.1855 -1.2879
N 4.4105 3.2189 -1.2149
O 2.4756 2.1543 -2.0867
H -0.4665 2.2720 1.8262
C -0.3422 -0.5448 0.1455
H -0.1531 2.6247 -1.2220
H -3.6238 -0.3602 0.4637
H -2.7309 -1.7160 3.5576
H 2.5147 -2.1492 -0.8557
H -3.2795 -0.2374 -1.2637
H 1.2536 -1.2757 -3.3808
H 1.8710 1.5977 -0.1795
H -1.2902 1.7986 -2.2979
H 4.5258 3.3827 0.6306
O 3.8553 3.0021 0.0603
H -2.1747 2.6724 1.6700
H -3.9490 1.1464 -0.4034
O -1.7236 -1.2853 1.8865
C -3.2594 0.3043 -0.3164
H -2.1901 -3.9717 1.5623
C 1.1699 -2.7652 0.6831
C -0.6269 -1.5079 1.1412
C 1.6039 -1.9289 -0.3196
H -1.2033 -2.6045 3.3936
C 0.8206 -0.8021 -0.5944
C 2.2835 1.1497 -1.0809
C 3.6645 2.7805 -2.1492
H -3.7059 -3.0609 1.6911
C 1.9526 -0.6468 -2.8014
H -3.1801 -4.1027 3.0182
Si -1.5386 0.9309 0.0480
H -1.6881 1.1975 2.5150
H 4.0041 2.9730 -3.1562
O 3.1284 -0.6259 -3.0681
C 1.3205 0.1377 -1.6716
H -1.8689 2.9969 -1.1565
H 3.2343 0.6776 -0.8411
H 0.4743 0.6695 -2.1020
F 1.8811 -3.8546 0.9688
C -2.0937 -2.2663 2.8696
C -1.4600 1.8470 1.6725
N 0.0901 -2.5925 1.4061

Structure: CCOc1nc(F)cc([C@H](C=O)CO/C=N\O)c1[Si](C)(C)C

18
C3H7N5O2S
C 1.7682 -1.9231 -0.3078
H -1.7952 2.8125 2.4966
S -0.6084 -0.4816 0.2688
O -0.2976 -0.8514 1.6198
N 1.8223 -1.6292 -2.3674
N 2.4870 -2.2226 -1.3869
H 0.5354 1.5981 0.4514
H -2.3777 1.6065 0.4711
H 2.0394 -2.2578 0.6757
C 0.6734 -1.1528 -0.7188
H 2.1356 -1.6815 -3.3212
N -1.4791 2.0085 0.7199
C -0.4307 1.3008 0.0515
O -1.8801 -0.8306 -0.2924
H -0.4821 1.4600 -1.0256
N 0.7294 -0.9740 -2.0400
H -1.5766 1.1811 2.5748
N -1.2630 2.0371 2.1304

Structure: NNCS(=O)(=O)c1cn[nH]n1